## Vibrations (calculated, gas phase, harmonic)

### N#C[C@H]1C[C@@H]1/C=C/C1CCC1, C10H13N

Frequencies (harmonic, cm-1): 31, 68, 82, 108, 133, 181, 221, 281, 332, 383, 461, 496, 529, 568, 657, 780, 795, 798, 830, 878, 905, 914, 933, 939, 952, 994, 996, 1041, 1060, 1076, 1088, 1109, 1120, 1155, 1197, 1205, 1229, 1237, 1257, 1258, 1267, 1284, 1302, 1330, 1334, 1393, 1436, 1482, 1492, 1500, 1517, 1716, 2289, 3054, 3055, 3062, 3070, 3117, 3120, 3128, 3136, 3142, 3160, 3163, 3195, 3256
Zero-point energy: 129.1 kcal/mol
Entropy at 298.15 K (vibrations below 60 cm^-1 counted as 60): 434.8 J/(mol K)
Rotational constants (GHz): 4.510, 0.364, 0.361

### C=CCC(=O)CC(=O)NC(C)=O, C8H11NO3

Frequencies (harmonic, cm-1): 28, 48, 58, 74, 81, 111, 124, 163, 205, 234, 323, 369, 389, 416, 521, 529, 542, 586, 627, 648, 679, 710, 846, 864, 920, 942, 950, 975, 1003, 1023, 1027, 1063, 1088, 1163, 1193, 1245, 1263, 1302, 1324, 1330, 1362, 1402, 1448, 1455, 1469, 1473, 1493, 1514, 1691, 1769, 1779, 1794, 3033, 3054, 3071, 3103, 3127, 3135, 3143, 3177, 3179, 3238, 3604
Zero-point energy: 115.1 kcal/mol
Entropy at 298.15 K (vibrations below 60 cm^-1 counted as 60): 484.3 J/(mol K)
Rotational constants (GHz): 1.277, 0.662, 0.540